Computed positions (Å), molecules relaxed and distorted. Atoms in the order of the SMILES, hydrogens last

CS[C@@H]1CC[C@@H]1CC(=O)O:

Relaxed:
atom  x (Å)   y (Å)   z (Å)
C1    -0.018  -1.931  1.638
S2    1.446   -1.098  0.991
C3    0.899   -0.659  -0.669
C4    2.067   0.049   -1.400
C5    1.425   1.406   -1.039
C6    0.093   0.664   -0.817
C7    -0.827  1.137   0.279
C8    -2.110  0.357   0.328
O9    -2.437  -0.511  -0.440
O10   -2.891  0.738   1.361
H11   0.308   -2.512  2.498
H12   -0.785  -1.231  1.961
H13   -0.428  -2.602  0.887
H14   0.467   -1.540  -1.139
H15   3.070   -0.154  -1.034
H16   2.027   -0.149  -2.470
H17   1.441   2.195   -1.787
H18   1.823   1.789   -0.100
H19   -0.457  0.601   -1.757
H20   -1.086  2.190   0.145
H21   -0.339  1.063   1.254
H22   -3.690  0.198   1.309

6.610 eV higher:
atom  x (Å)   y (Å)   z (Å)
C1    0.005   -1.866  1.569
S2    1.593   -1.155  0.783
C3    0.829   -0.393  -0.906
C4    2.019   -0.065  -1.328
C5    1.442   1.470   -1.020
C6    0.084   0.701   -0.781
C7    -0.820  1.215   0.322
C8    -2.170  0.343   0.316
O9    -2.391  -0.514  -0.612
O10   -2.865  0.681   1.536
H11   0.436   -2.592  2.510
H12   -0.841  -1.385  2.001
H13   -0.454  -2.613  0.918
H14   0.613   -1.427  -1.088
H15   3.151   -0.182  -1.211
H16   1.902   -0.189  -2.429
H17   1.356   2.288   -1.987
H18   1.732   1.862   -0.133
H19   -0.522  0.602   -1.814
H20   -0.982  2.365   0.077
H21   -0.300  0.906   1.305
H22   -3.687  0.175   1.341

C[Si](C)(C)CC(=O)C(=O)CC(F)(F)F:

Relaxed:
atom  x (Å)   y (Å)   z (Å)
C1    1.222   1.278   0.853
Si2   0.807   1.042   -0.947
C3    -0.821  1.845   -1.364
C4    2.178   1.697   -2.027
C5    0.671   -0.821  -1.336
C6    -0.463  -1.453  -0.632
O7    -1.586  -1.579  -1.077
C8    -0.191  -1.969  0.795
O9    0.937   -2.110  1.200
C10   -1.408  -2.311  1.631
C11   -1.873  -1.113  2.419
F12   -2.137  -0.069  1.621
F13   -0.954  -0.709  3.300
F14   -2.988  -1.389  3.099
H15   0.399   0.988   1.505
H16   1.439   2.331   1.050
H17   2.097   0.694   1.139
H18   -1.630  1.427   -0.765
H19   -0.780  2.918   -1.170
H20   -1.074  1.702   -2.414
H21   2.333   2.761   -1.846
H22   3.119   1.185   -1.823
H23   1.945   1.568   -3.084
H24   1.612   -1.282  -1.035
H25   0.519   -0.917  -2.411
H26   -2.229  -2.621  0.989
H27   -1.146  -3.094  2.338

0.496 eV higher:
atom  x (Å)   y (Å)   z (Å)
C1    1.222   1.278   0.853
Si2   0.807   1.042   -0.947
C3    -0.821  1.845   -1.364
C4    2.178   1.697   -2.027
C5    0.671   -0.821  -1.336
C6    -0.554  -1.462  -0.668
O7    -1.586  -1.579  -1.077
C8    -0.191  -1.969  0.795
O9    0.937   -2.110  1.200
C10   -1.408  -2.311  1.631
C11   -1.873  -1.113  2.419
F12   -2.137  -0.069  1.621
F13   -0.954  -0.709  3.300
F14   -2.988  -1.389  3.099
H15   0.399   0.988   1.505
H16   1.439   2.331   1.050
H17   2.097   0.694   1.139
H18   -1.630  1.427   -0.765
H19   -0.780  2.918   -1.170
H20   -1.074  1.702   -2.414
H21   2.333   2.761   -1.846
H22   3.119   1.185   -1.823
H23   1.945   1.568   -3.084
H24   1.612   -1.282  -1.035
H25   0.519   -0.917  -2.411
H26   -2.229  -2.621  0.989
H27   -1.146  -3.094  2.338

CS(=O)(=O)C(=O)/C=C/[C@@H](O)c1cccs1:

Relaxed:
atom  x (Å)   y (Å)   z (Å)
C1    -2.344  -0.625  -3.947
S2    -1.142  -0.210  -2.727
O3    -0.412  -1.392  -2.368
O4    -0.434  0.965   -3.154
C5    -2.213  0.252   -1.296
O6    -3.404  0.159   -1.452
C7    -1.559  0.691   -0.065
C8    -0.232  0.798   0.070
C9    0.434   1.229   1.338
O10   -0.564  1.587   2.277
C11   1.353   0.161   1.853
C12   2.673   0.298   2.189
C13   3.245   -0.908  2.677
C14   2.341   -1.932  2.701
S15   0.805   -1.448  2.128
H16   -2.942  -1.459  -3.596
H17   -1.756  -0.905  -4.819
H18   -2.958  0.243   -4.156
H19   -2.226  0.933   0.750
H20   0.440   0.560   -0.746
H21   1.063   2.096   1.101
H22   -0.147  1.633   3.140
H23   3.209   1.229   2.084
H24   4.271   -1.009  2.995
H25   2.499   -2.948  3.022

1.922 eV higher:
atom  x (Å)   y (Å)   z (Å)
C1    -2.382  -0.633  -3.977
S2    -1.137  -0.313  -2.771
O3    -0.356  -1.339  -2.350
O4    -0.516  1.064   -3.156
C5    -2.220  0.241   -1.274
O6    -3.356  0.118   -1.496
C7    -1.530  0.607   -0.003
C8    -0.207  0.856   0.073
C9    0.416   1.260   1.271
O10   -0.566  1.532   2.213
C11   1.354   0.093   1.785
C12   2.712   0.242   2.177
C13   3.243   -0.906  2.714
C14   2.362   -1.975  2.753
S15   0.808   -1.490  2.191
H16   -2.872  -1.461  -3.597
H17   -1.758  -0.964  -4.886
H18   -2.892  0.245   -4.127
H19   -2.211  0.933   0.816
H20   0.488   0.490   -0.764
H21   1.118   2.081   1.082
H22   -0.141  1.577   3.141
H23   3.250   1.211   1.998
H24   4.313   -0.972  3.014
H25   2.536   -2.955  3.007

FC(F)(F)O/C=C\C=C/c1ccncc1:

Relaxed:
atom  x (Å)   y (Å)   z (Å)
F1    -1.489  -4.835  -0.118
C2    -2.440  -3.917  -0.294
F3    -3.470  -4.222  0.466
F4    -2.813  -3.985  -1.572
O5    -2.023  -2.683  0.049
C6    -0.935  -2.198  -0.657
C7    -0.495  -0.958  -0.432
C8    -1.129  -0.031  0.486
C9    -0.652  1.174   0.847
C10   0.642   1.758   0.469
C11   1.826   1.022   0.422
C12   3.009   1.658   0.068
N13   3.097   2.955   -0.236
C14   1.965   3.661   -0.172
C15   0.735   3.120   0.179
H16   -0.490  -2.879  -1.365
H17   0.364   -0.643  -1.003
H18   -2.094  -0.329  0.874
H19   -1.285  1.799   1.465
H20   1.837   -0.026  0.688
H21   3.935   1.099   0.034
H22   2.047   4.713   -0.412
H23   -0.143  3.750   0.215

0.286 eV higher:
atom  x (Å)   y (Å)   z (Å)
F1    -1.485  -4.841  -0.095
C2    -2.459  -3.912  -0.297
F3    -3.483  -4.234  0.445
F4    -2.856  -3.976  -1.574
O5    -2.050  -2.681  0.059
C6    -0.949  -2.197  -0.669
C7    -0.499  -0.954  -0.421
C8    -1.086  -0.047  0.491
C9    -0.632  1.173   0.847
C10   0.629   1.758   0.454
C11   1.806   1.018   0.404
C12   3.002   1.663   0.068
N13   3.110   2.957   -0.245
C14   1.938   3.639   -0.200
C15   0.735   3.132   0.169
H16   -0.479  -2.905  -1.383
H17   0.367   -0.643  -0.944
H18   -2.113  -0.341  0.887
H19   -1.289  1.828   1.479
H20   1.821   0.000   0.711
H21   3.953   1.084   0.034
H22   2.049   4.728   -0.418
H23   -0.161  3.780   0.248